Calculated bonds broken and formed (gas phase, 298.15 K, bond dissociation enthalpies in kJ/mol, ±1.9 kJ/mol):

CC(CF)CC#N + [H][H] (hydrogen) -> CC(C)CF + C#N (hydrogen cyanide); broken C-C in CC(CF)CC#N 510, H-H in [H][H] (hydrogen) 435; formed C-H in CC(C)CF 425, C-H in C#N (hydrogen cyanide) 528; ΔH 945 - 953 = -8 kJ/mol

OB(O)C1CCC1 (dihydroxyborylcyclobutane) + Cl (hydrogen chloride) -> OB(O)C1CCC1Cl + [H][H] (hydrogen); broken C-H in OB(O)C1CCC1 (dihydroxyborylcyclobutane) 412, Cl-H in Cl (hydrogen chloride) 431; formed C-Cl in OB(O)C1CCC1Cl 368, H-H in [H][H] (hydrogen) 435; ΔH 843 - 803 = 40 kJ/mol

CC(=O)C=CS + CCl (chloromethane) -> CSC=CC(C)=O + Cl (hydrogen chloride); broken S-H in CC(=O)C=CS 339, C-Cl in CCl (chloromethane) 350; formed S-C in CSC=CC(C)=O 277, H-Cl in Cl (hydrogen chloride) 431; ΔH 689 - 708 = -19 kJ/mol